**Isomers, calculated (isolated molecules, 298.15 K)**

C4H8F2Si (±0.17 kcal/mol)

isomer: relative enthalpy (kcal/mol)
FC(F)[C@H]1C[C@@H]1[SiH3]: 0.0
FC(F)[C@H]1C[C@H]1[SiH3]: 1.1

C7H12O5 (±0.5 kcal/mol)

O=C(O)C[C@H](CCCO)C(=O)O: 0.0
COCC[C@H](CC(=O)O)C(=O)O: 8.9
CC(=O)C[C@H](O)[C@@H](O)CC(=O)O: 9.0
CO[C@](O)(CCC(=O)O)C(C)=O: 14.6
CC(=O)O[C@H](O)CC(=O)CCO: 15.1
CO[C@](O)(COC(C)=O)C(C)=O: 24.5
COC[C@H](O)CC(=O)CC(=O)O: 25.7
COC(=O)C[C@](O)(OC)C(C)=O: 25.8
COCCC(=O)[C@H](O)OC(C)=O: 30.9
COC(CC=O)(OC)OC(C)=O: 38.6
COC(C[C@H]1CO1)(OC)C(=O)O: 61.9
CC(C)COC(=O)CC(=O)OO: 66.0

C7H9N3O2S (±0.6 kcal/mol)

NS(=O)(=O)[C@H]1Cc2cncnc2C1: 0.0
NS(=O)(=O)c1nncc2c1CCC2: 25.6
C=CCc1cc(S(C)(=O)=O)nnn1: 69.8

C12H17NO (±0.2 kcal/mol)

C=C[C@H](OC/C=C/CC#N)C1CCC1: 0.0
C=C[C@H](OC/C=C\CC#N)C1CCC1: 1.7

C11H16F3N3O3 (±0.9 kcal/mol)

C[C@H](COC(F)(F)F)CC(C)(C)c1nonc1C(N)=O: 0.0
FC(F)(F)O[C@H]1CCCCC[C@H](COc2nnno2)C1: 22.4
Cc1c(C(F)(F)F)ccc(N(O)[C@H](O)N(C)C)c1NO: 47.2
CONc1coc(C(F)(F)F)c1O[C@H]1CCC[C@H]1NN: 67.6

C5H9F2NO (±0.4 kcal/mol)

C=CC[C@](N)(O)C(F)F: 0.0
OCC/C=N/CC(F)F: 5.1
CN(C)CC(=O)C(F)F: 13.0
COC/C=N/CC(F)F: 19.1
CCC/C(=N\O)C(F)F: 25.2

C7H15NO2 (±0.2 kcal/mol)

CCO[C@H]1CC[C@H](OC)N1: 0.0
CCO[C@H]1CC[C@@H](OC)N1: 0.5

C8H11ClF2 (±0.2 kcal/mol)

FC(F)[C@H]1CCC=C[C@@H]1CCl: 0.0
FC(F)[C@H]1CCC=C[C@H]1CCl: 1.2